# Bond lengths and angles, computed (isolated molecules, atoms numbered as in the SMILES, hydrogens last)

## CO[C@@H](O)C[C@H]1[C@@H](Br)O[C@](Br)(/C=N/O)C[C@]1(NO)P(C)C

bond: length (Å)
C1-O2: 1.418
O2-C3: 1.396
C3-O4: 1.412
C3-C5: 1.515
C5-C6: 1.537
C6-C7: 1.518
C7-Br8: 1.981
C7-O9: 1.395
O9-C10: 1.388
C10-Br11: 2.020
C10-C12: 1.496
C12=N13: 1.270
N13-O14: 1.394
C10-C15: 1.521
C15-C16: 1.540
C16-N17: 1.464
N17-O18: 1.437
C16-P19: 1.896
P19-C20: 1.836
P19-C21: 1.838
C16-C6: 1.549

angle: value (degrees)
C1-O2-C3: 112.8
O2-C3-O4: 111.9
O2-C3-C5: 107.1
O4-C3-C5: 111.8
C3-C5-C6: 111.5
C5-C6-C7: 111.4
C5-C6-C16: 118.0
C7-C6-C16: 113.1
C6-C7-Br8: 113.5
C6-C7-O9: 114.1
Br8-C7-O9: 111.5
C7-O9-C10: 120.1
O9-C10-Br11: 109.9
O9-C10-C12: 104.9

## CO[C@@H](O)C[C@@H]1CC[C@@H](N(C)C)C1

bond: length (Å)
C1-O2: 1.416
O2-C3: 1.400
C3-O4: 1.408
C3-C5: 1.514
C5-C6: 1.519
C6-C7: 1.528
C7-C8: 1.523
C8-C9: 1.531
C9-N10: 1.458
N10-C11: 1.453
N10-C12: 1.454
C9-C13: 1.546
C13-C6: 1.544

angle: value (degrees)
C1-O2-C3: 112.8
O2-C3-O4: 111.7
O2-C3-C5: 107.5
O4-C3-C5: 112.2
C3-C5-C6: 113.6
C5-C6-C7: 113.9
C5-C6-C13: 114.1
C7-C6-C13: 104.0
C6-C7-C8: 102.9
C7-C8-C9: 103.1
C8-C9-N10: 113.6
C8-C9-C13: 104.5
N10-C9-C13: 112.4
C9-N10-C11: 111.0

## CO[C@@H](O)C[C@@H]1CC[C@H](N(C)C)C1

bond: length (Å)
C1-O2: 1.416
O2-C3: 1.400
C3-O4: 1.407
C3-C5: 1.514
C5-C6: 1.519
C6-C7: 1.531
C7-C8: 1.541
C8-C9: 1.544
C9-N10: 1.458
N10-C11: 1.453
N10-C12: 1.454
C9-C13: 1.528
C13-C6: 1.526

angle: value (degrees)
C1-O2-C3: 112.8
O2-C3-O4: 111.8
O2-C3-C5: 107.6
O4-C3-C5: 112.0
C3-C5-C6: 114.1
C5-C6-C7: 113.3
C5-C6-C13: 115.0
C7-C6-C13: 102.5
C6-C7-C8: 105.4
C7-C8-C9: 106.1
C8-C9-N10: 112.5
C8-C9-C13: 104.3
N10-C9-C13: 113.8
C9-N10-C11: 111.0

## CO[C@@H](O)C[C@H]1CC[C@@H](N(C)C)C1

bond: length (Å)
C1-O2: 1.416
O2-C3: 1.400
C3-O4: 1.407
C3-C5: 1.514
C5-C6: 1.519
C6-C7: 1.533
C7-C8: 1.543
C8-C9: 1.544
C9-N10: 1.457
N10-C11: 1.454
N10-C12: 1.453
C9-C13: 1.527
C13-C6: 1.525

angle: value (degrees)
C1-O2-C3: 112.8
O2-C3-O4: 111.8
O2-C3-C5: 107.6
O4-C3-C5: 112.1
C3-C5-C6: 113.8
C5-C6-C7: 114.5
C5-C6-C13: 113.8
C7-C6-C13: 102.6
C6-C7-C8: 105.4
C7-C8-C9: 106.3
C8-C9-N10: 112.3
C8-C9-C13: 104.0
N10-C9-C13: 113.9
C9-N10-C11: 110.3

## CO[C@@H](O)C[C@@H]1CC[C@@H]2CCC[C@@H]2OS1

bond: length (Å)
C1-O2: 1.415
O2-C3: 1.410
C3-O4: 1.393
C3-C5: 1.521
C5-C6: 1.540
C6-C7: 1.534
C7-C8: 1.531
C8-C9: 1.531
C9-C10: 1.532
C10-C11: 1.531
C11-C12: 1.540
C12-C13: 1.539
C13-O14: 1.440
O14-S15: 1.661
S15-C6: 1.804
C13-C9: 1.534

angle: value (degrees)
C1-O2-C3: 112.2
O2-C3-O4: 112.6
O2-C3-C5: 108.0
O4-C3-C5: 115.4
C3-C5-C6: 121.4
C5-C6-C7: 116.6
C5-C6-S15: 114.8
C7-C6-S15: 114.0
C6-C7-C8: 118.3
C7-C8-C9: 114.6
C8-C9-C10: 111.9
C8-C9-C13: 112.8
C10-C9-C13: 100.8
C9-C10-C11: 103.7

## CO[C@@H](O)C[C@H]1CC[C@@H]2CCC[C@@H]2OS1

bond: length (Å)
C1-O2: 1.416
O2-C3: 1.403
C3-O4: 1.400
C3-C5: 1.522
C5-C6: 1.533
C6-C7: 1.522
C7-C8: 1.529
C8-C9: 1.528
C9-C10: 1.545
C10-C11: 1.528
C11-C12: 1.523
C12-C13: 1.520
C13-O14: 1.433
O14-S15: 1.649
S15-C6: 1.806
C13-C9: 1.555

angle: value (degrees)
C1-O2-C3: 112.6
O2-C3-O4: 112.3
O2-C3-C5: 106.8
O4-C3-C5: 114.3
C3-C5-C6: 115.2
C5-C6-C7: 111.6
C5-C6-S15: 107.1
C7-C6-S15: 112.7
C6-C7-C8: 115.4
C7-C8-C9: 116.6
C8-C9-C10: 111.0
C8-C9-C13: 116.0
C10-C9-C13: 104.2
C9-C10-C11: 105.7